Computed electron affinities of radicals (isolated molecules, 298.15 K, machine-learned potential, ±0.5 kcal/mol):

| radical | anion | electron affinity (kcal/mol) |
| --- | --- | --- |
| [CH2]C(=O)NCC(C)CC(C)(C)C | [CH2-]C(=O)NCC(C)CC(C)(C)C | 38.2 |
| [CH2]C(=O)NCC(C)CBr | [CH2-]C(=O)NCC(C)CBr | 40.8 |
| [CH2]C(=O)NCC(C)CC(C)=O | [CH2-]C(=O)NCC(C)CC(C)=O | 41.5 |
| CC(=O)[CH]C(C)CCc1ccccc1 | CC(=O)[CH-]C(C)CCc1ccccc1 | 44.5 |
| [CH2]C(=O)CC(C)CCc1ccccc1 | [CH2-]C(=O)CC(C)CCc1ccccc1 | 48.9 |
| CC(=O)[CH]C(C)CCO | CC(=O)[CH-]C(C)CCO | 51.3 |
| CC(=O)CC(C)CC[O] | CC(=O)CC(C)CC[O-] | 52.4 |
| [CH2]C(=O)CC(C)C[N+](=O)[O-] | [CH2-]C(=O)CC(C)C[N+](=O)[O-] | 53.4 |
| CC(=O)[CH]C(C)C[N+](=O)[O-] | CC(=O)[CH-]C(C)C[N+](=O)[O-] | 54.2 |
| [CH2]C(=O)CC(C)CCO | [CH2-]C(=O)CC(C)CCO | 54.5 |
| CC(=O)[CH]C(C)CNC(C)=O | CC(=O)[CH-]C(C)CNC(C)=O | 57.5 |
| [CH2]C(=O)CC(C)CNC(C)=O | [CH2-]C(=O)CC(C)CNC(C)=O | 60.3 |
| CC(=O)[N]CC(C)CC(C)(C)C | CC(=O)[N-]CC(C)CC(C)(C)C | 64.1 |
| CC(=O)CC(C)C[N]C(C)=O | CC(=O)CC(C)C[N-]C(C)=O | 66.9 |
| CC(=O)[N]CC(C)CBr | CC(=O)[N-]CC(C)CBr | 67.5 |